Computed tautomers (gas phase, 298.15 K, ±0.5 kcal/mol)

tautomer A: tautomer B; ΔH (A to B) (kcal/mol); ΔG (A to B) (kcal/mol); B at equilibrium (%)
C=Cc1ccccc1C(=N)O: C=Cc1ccccc1C(N)=O; -10.9; -11.4; >99
CC(C)(C)C=C(O)NCC1CC1: CC(C)(C)CC(=O)NCC1CC1; -26.9; -26.8; >99
CC(C)(C)CC(O)=NCC1CC1: CC(C)(C)CC(=O)NCC1CC1; -14.5; -15.0; >99
CC(C)=C1C=CNC(Br)=N1: CC(C)c1ccnc(Br)n1; -17.0; -15.4; >99
CC(C)=C1C=CN=C(Br)N1: CC(C)c1ccnc(Br)n1; -17.3; -16.2; >99
C=C(O)NN1CCOC(Cc2ccccc2)C1: CC(=O)NN1CCOC(Cc2ccccc2)C1; -21.2; -22.0; >99
CC(O)=NN1CCOC(Cc2ccccc2)C1: CC(=O)NN1CCOC(Cc2ccccc2)C1; -3.7; -4.3; >99
COc1ccc(C=C(O)OP(=O)(O)O)cc1: COc1ccc(CC(=O)OP(=O)(O)O)cc1; -18.3; -17.8; >99
NCC(CN)N=C(O)c1ccccc1: NCC(CN)NC(=O)c1ccccc1; -10.8; -11.1; >99